Computed vibrations (isolated molecules, harmonic):

**CC(C)(C)[C@@]1(Br)c2ccsc2[C@@H](S)[C@@H]1Cl, C11H14BrClS2**

Frequencies (harmonic, cm-1): 39, 57, 79, 109, 139, 147, 153, 181, 203, 220, 230, 235, 257, 288, 309, 315, 328, 339, 384, 409, 418, 443, 483, 532, 588, 606, 652, 702, 730, 752, 793, 832, 859, 867, 891, 940, 948, 951, 956, 966, 1002, 1021, 1055, 1074, 1099, 1141, 1196, 1214, 1245, 1247, 1264, 1278, 1288, 1304, 1320, 1405, 1408, 1420, 1436, 1474, 1488, 1489, 1491, 1512, 1514, 1524, 1565, 2699, 3038, 3041, 3052, 3069, 3109, 3114, 3118, 3125, 3126, 3130, 3150, 3238, 3256
Zero-point energy: 587 kJ/mol
Entropy at 298.15 K (vibrations below 60 cm^-1 counted as 60): 538.9 J/(mol K)
Rotational constants (GHz): 0.431, 0.328, 0.264

**CC(C)(C)[C@@]1(C#N)C[C@@H](C(=O)C[C@H]2CCCS[C@@H]2O)C[C@H]1F, C17H26FNO2S**

Frequencies (harmonic, cm-1): 8, 15, 30, 54, 57, 82, 103, 111, 136, 140, 167, 178, 218, 228, 231, 241, 245, 257, 269, 287, 293, 313, 329, 341, 351, 361, 383, 387, 410, 424, 436, 442, 481, 496, 547, 555, 576, 582, 615, 638, 677, 722, 735, 799, 811, 830, 834, 845, 878, 888, 923, 943, 953, 956, 958, 970, 979, 1010, 1019, 1030, 1037, 1051, 1054, 1058, 1079, 1082, 1098, 1110, 1120, 1139, 1159, 1167, 1194, 1211, 1228, 1230, 1240, 1265, 1268, 1277, 1283, 1285, 1293, 1321, 1325, 1340, 1343, 1353, 1367, 1375, 1384, 1390, 1398, 1403, 1407, 1408, 1422, 1436, 1455, 1472, 1478, 1486, 1489, 1494, 1496, 1496, 1500, 1517, 1518, 1531, 1767, 2277, 3023, 3028, 3030, 3033, 3035, 3041, 3044, 3044, 3053, 3058, 3074, 3076, 3084, 3087, 3100, 3106, 3107, 3111, 3113, 3117, 3117, 3123, 3137, 3140, 3158, 3805
Zero-point energy: 1078 kJ/mol
Entropy at 298.15 K (vibrations below 60 cm^-1 counted as 60): 658.5 J/(mol K)
Rotational constants (GHz): 0.447, 0.157, 0.145

**CC(C)(C)[C@@]1(C#N)C[C@@H](C(=O)C[C@H]2CCCS[C@H]2O)C[C@H]1F, C17H26FNO2S**

Frequencies (harmonic, cm-1): 12, 16, 30, 56, 67, 83, 98, 109, 124, 139, 164, 172, 202, 239, 245, 260, 264, 277, 281, 294, 299, 314, 322, 324, 350, 354, 358, 383, 407, 428, 435, 442, 482, 498, 534, 550, 577, 584, 623, 631, 686, 716, 760, 795, 814, 832, 838, 861, 896, 899, 919, 938, 953, 955, 958, 958, 970, 999, 1018, 1030, 1036, 1054, 1058, 1072, 1080, 1085, 1097, 1109, 1128, 1139, 1146, 1159, 1210, 1221, 1227, 1238, 1253, 1266, 1266, 1276, 1288, 1290, 1297, 1322, 1325, 1343, 1346, 1349, 1364, 1374, 1386, 1392, 1402, 1406, 1407, 1407, 1417, 1436, 1457, 1472, 1477, 1485, 1486, 1494, 1496, 1496, 1501, 1517, 1517, 1531, 1768, 2278, 3023, 3028, 3031, 3031, 3035, 3043, 3044, 3054, 3054, 3064, 3074, 3078, 3082, 3083, 3095, 3104, 3106, 3110, 3111, 3114, 3119, 3122, 3138, 3140, 3159, 3820
Zero-point energy: 1079 kJ/mol
Entropy at 298.15 K (vibrations below 60 cm^-1 counted as 60): 658.6 J/(mol K)
Rotational constants (GHz): 0.505, 0.132, 0.125